**Heats of reaction (computed, gas phase, 298.15 K, ±0.8 kcal/mol)**

reaction: type, reaction enthalpy (kcal/mol), Gibbs energy of reaction (kcal/mol)
CC(=O)c1ccc([N+](=O)[O-])cn1 + methanol (CO) ⇌ COC(C)(O)c1ccc([N+](=O)[O-])cn1: addition of methanol to the carbonyl group, -9.5, 4.1
CC(=O)Nc1cccc(S)n1 + nitric acid (O[N+](=O)[O-]) ⇌ CC(=O)Nc1cc([N+](=O)[O-])cc(S)n1 + water (O): nitration of the aromatic ring with nitric acid, -27.1, -25.7
COC1C=CCOO1 + hydrogen chloride (Cl) ⇌ COC1OOCCC1Cl: addition of hydrogen chloride to the C=C bond, -16.0, -4.9